Enthalpies of isomers, calculated (gas phase, 298.15 K):

**C10H19N (±0.2 kcal/mol)**

isomer,ΔH relative to the lowest isomer listed (kcal/mol)
CC[C@@]12CC[C@@H](N)C[C@@H]1CC2,0.0
CC[C@@]12CC[C@H](N)C[C@@H]1CC2,0.8
CC[C@@]12CC[C@@H](N)C[C@H]1CC2,9.4
CC[C@@]12CC[C@H](N)C[C@H]1CC2,10.3

**C11H19N (±0.2 kcal/mol)**

isomer,ΔH relative to the lowest isomer listed (kcal/mol)
C=C[C@@H](N/C=C/C(C)C)C(=C)C,0.0
C=C[C@@H](N/C=C\C(C)C)C(=C)C,0.1

**C7H10OS (±0.4 kcal/mol)**

isomer,ΔH relative to the lowest isomer listed (kcal/mol)
C[C@@H](CO)c1cccs1,0.0
C#C[C@@H]1C[C@@H](SC)CO1,48.6

**C9H14S2 (±0.2 kcal/mol)**

isomer,ΔH relative to the lowest isomer listed (kcal/mol)
C=C[C@@H](S/C=C\S)C1CCC1,0.0
C=C[C@@H](S/C=C/S)C1CCC1,1.8

**C12H21NO (±0.2 kcal/mol)**

isomer,ΔH relative to the lowest isomer listed (kcal/mol)
C1CC[C@@H]2[C@@H](C1)C[C@@H]1OCNCC[C@H]21,0.0
C1CC[C@@H]2[C@@H](C1)C[C@@H]1OCNCC[C@@H]21,0.9
C1CC[C@@H]2[C@H](C1)C[C@@H]1OCNCC[C@@H]21,2.2
C1CC[C@@H]2[C@@H](C1)C[C@H]1OCNCC[C@H]21,2.8

**C14H18N6O3S (±1 kcal/mol)**

isomer,ΔH relative to the lowest isomer listed (kcal/mol)
NC(=O)c1ncncc1C(=O)NC(=O)N[C@@H]1CC[C@@H]2NCSC[C@H]21,0.0
C=C[C@@H](C(=O)C1CCCCCC1)[C@H](Oc1nnno1)c1nnsn1,126.8

**C8H15NO2 (±0.2 kcal/mol)**

isomer,ΔH relative to the lowest isomer listed (kcal/mol)
C1C[C@@H]2COCN[C@H]2CCO1,0.0
C1C[C@@H]2COCN[C@@H]2CCO1,3.2

**C10H15N3O4S3 (±0.3 kcal/mol)**

isomer,ΔH relative to the lowest isomer listed (kcal/mol)
C[C@@]1(S(C)(=O)=O)CSCO[C@@H]1C(=O)[C@@H](S)c1cn[nH]n1,0.0
C[C@@]1(S(C)(=O)=O)CSCO[C@H]1C(=O)[C@@H](S)c1cn[nH]n1,0.6
C[C@@]1(S(C)(=O)=O)CSCO[C@H]1C(=O)[C@H](S)c1cn[nH]n1,1.2
C[C@@]1(S(C)(=O)=O)CSCO[C@@H]1C(=O)[C@H](S)c1cn[nH]n1,1.9